**Electron affinities of radicals, computed (isolated molecules, 298.15 K, from a machine-learned potential, ±0.03 eV)**

radical                        anion                           electron affinity (eV)
C=Cc1cc(C#N)ccc1[N]C(C)=O      C=Cc1cc(C#N)ccc1[N-]C(C)=O      3.281
[CH2]C(=O)Nc1ccc(C#N)cc1C=C    C=Cc1cc(C#N)ccc1NC([CH2-])=O    2.339
C=Cc1cc(C=O)ccc1C[NH]          C=Cc1cc(C=O)ccc1C[NH-]          1.563
C=Cc1cc([O])ccc1Cc1ccccc1      C=Cc1cc([O-])ccc1Cc1ccccc1      2.387
[CH2]S(=O)(=O)c1ccc(OC)cc1C=C  C=Cc1cc(OC)ccc1S([CH2-])(=O)=O  2.347